A distorted molecule: calculated positions (Å) and forces (kcal/mol/Å, ±0.2); atoms in the order of the SMILES, hydrogens last

CC[C@H]1CC[C@@H](CN)C1=O

Energy above the relaxed shape: 237.1 kcal/mol

Positions:
C1 1.919 0.850 2.343
C2 1.047 -0.211 1.599
C3 -0.130 0.708 1.118
C4 -0.028 1.516 -0.079
C5 -0.117 0.912 -1.312
C6 -1.404 -0.123 -1.146
C7 -1.269 -1.360 -1.844
N8 -0.424 -2.310 -1.736
C9 -0.998 -0.570 0.535
O10 -1.515 -1.396 0.927
H11 2.401 1.736 1.835
H12 2.971 0.347 2.389
H13 1.538 1.252 3.436
H14 1.644 -0.444 0.468
H15 0.839 -1.014 2.019
H16 -0.639 0.838 2.124
H17 -0.688 2.260 0.098
H18 0.935 2.087 -0.036
H19 0.609 0.314 -1.532
H20 -0.386 1.562 -2.259
H21 -2.191 0.314 -0.992
H22 -2.206 -2.051 -1.658
H23 -1.481 -1.064 -3.158
H24 -0.239 -2.713 -0.752
H25 0.062 -2.793 -2.321

Forces:
C1 78.9 -20.3 49.5
C2 105.6 256.3 -186.2
C3 -44.4 -178.4 55.7
C4 98.3 97.1 89.5
C5 -190.3 -7.9 -112.3
C6 309.9 -59.2 51.4
C7 -237.4 34.5 -152.4
N8 131.5 -65.1 197.2
C9 147.5 403.7 -230.6
O10 -192.4 -360.0 202.2
H11 -44.0 -12.8 -7.2
H12 -34.6 8.9 28.8
H13 20.4 -32.2 -64.0
H14 -30.0 4.3 77.6
H15 -45.4 -160.2 95.6
H16 2.8 32.9 -36.9
H17 -58.2 58.8 -2.9
H18 -7.2 -5.0 3.9
H19 106.4 -76.8 -33.7
H20 20.8 -17.8 48.9
H21 -202.3 99.5 18.7
H22 -12.0 58.8 -6.0
H23 18.4 -23.6 78.1
H24 -16.6 23.9 -51.9
H25 74.5 -59.5 -113.1